Computed geometry (isolated molecules, Å, at the energy minimum):

**C[P@@](C[Si](C)(C)C)c1oncc1Cl, C8H15ClNOPSi**

Rotational constants (GHz): 0.724, 0.373, 0.357

28
C[P@@](C[Si](C)(C)C)c1oncc1Cl C8H15ClNOPSi
C -0.1464 -0.0895 3.3160
P -0.0951 -0.8323 1.6339
C -1.0655 0.4055 0.6875
Si -1.1677 0.1234 -1.1745
C -2.0304 -1.5018 -1.4866
C 0.5318 0.0962 -1.9480
C -2.1622 1.5320 -1.8915
C 1.5771 -0.2905 1.1674
O 1.8936 1.0267 1.1705
N 3.2099 1.2004 0.7513
C 3.6647 0.0011 0.5081
C 2.6747 -0.9824 0.7557
Cl 2.8336 -2.6656 0.5394
H -1.1605 -0.1941 3.7007
H 0.5266 -0.6346 3.9761
H 0.1278 0.9641 3.3044
H -2.0892 0.3339 1.0722
H -0.7080 1.4163 0.9016
H -3.0332 -1.5066 -1.0566
H -1.4749 -2.3313 -1.0471
H -2.1263 -1.6915 -2.5568
H 1.0856 -0.8014 -1.6699
H 1.1249 0.9633 -1.6515
H 0.4446 0.1065 -3.0361
H -2.2904 1.4116 -2.9683
H -3.1545 1.5842 -1.4411
H -1.6664 2.4886 -1.7200
H 4.6758 -0.1323 0.1632

**C[P@@](C[Si](C)(C)CF)C1CCC1, C9H20FPSi**

Rotational constants (GHz): 1.089, 0.397, 0.335

32
C[P@@](C[Si](C)(C)CF)C1CCC1 C9H20FPSi
C -0.0943 0.3746 -2.3647
P 0.4178 0.6516 -0.6216
C -0.2273 -0.8868 0.1576
Si -1.9801 -0.7499 0.7980
C -2.5705 -2.4094 1.4064
C -3.1635 -0.0467 -0.4645
C -1.9275 0.4505 2.2569
F -1.0423 -0.0445 3.2333
C 2.1892 0.1919 -0.7849
C 2.9606 0.3548 0.5508
C 3.4066 1.7568 0.0819
C 3.0472 1.3486 -1.3630
H 0.3848 1.1203 -2.9988
H -1.1718 0.4896 -2.4686
H 0.1925 -0.6206 -2.7106
H 0.3906 -1.0768 1.0425
H -0.1022 -1.7420 -0.5146
H -2.5789 -3.1448 0.6009
H -3.5816 -2.3435 1.8107
H -1.9168 -2.7814 2.1958
H -4.1742 0.0010 -0.0563
H -3.1986 -0.6685 -1.3603
H -2.8755 0.9615 -0.7655
H -2.9020 0.5748 2.7344
H -1.5673 1.4375 1.9609
H 2.2729 -0.7770 -1.2826
H 2.3872 0.2902 1.4756
H 3.7979 -0.3396 0.6058
H 2.7358 2.5287 0.4530
H 4.4347 2.0492 0.2799
H 3.9115 0.9620 -1.9015
H 2.5451 2.0877 -1.9867

**C[P@@](OCc1scc(CN)c1Cl)[C@@H](C(=O)O)[C@@H](Br)OC(F)(F)F, C11H13BrClF3NO4PS**

Rotational constants (GHz): 0.264, 0.114, 0.102

36
C[P@@](OCc1scc(CN)c1Cl)[C@@H](C(=O)O)[C@@H](Br)OC(F)(F)F C11H13BrClF3NO4PS
C 2.0080 -0.6590 2.9861
P 1.4903 0.6401 1.8164
O 2.3455 0.0894 0.5218
C 2.7767 1.0777 -0.4299
C 1.6728 1.5051 -1.3317
S 0.6687 2.8570 -0.9837
C -0.3315 2.5464 -2.3388
C 0.0647 1.4493 -3.0505
C -0.6570 0.8687 -4.2334
N -1.3906 -0.3620 -3.9445
C 1.2225 0.8713 -2.4548
Cl 1.9805 -0.5344 -3.0978
C -0.2395 0.0240 1.3494
C -0.2018 -1.1502 0.4054
O -0.4315 -1.0922 -0.7718
O 0.1212 -2.2995 1.0335
C -1.0846 -0.3017 2.5595
Br -1.1174 1.2282 3.7762
O -2.3928 -0.5829 2.1036
C -3.0999 -1.4891 2.8198
F -3.2477 -1.1347 4.0924
F -4.2876 -1.5942 2.2627
F -2.5167 -2.6890 2.8145
H 1.4542 -0.5625 3.9197
H 3.0612 -0.4856 3.2025
H 1.8836 -1.6574 2.5731
H 3.1975 1.9342 0.0996
H 3.5593 0.5969 -1.0116
H -1.1683 3.1915 -2.5515
H -1.3574 1.6087 -4.6191
H 0.0566 0.6570 -5.0296
H -2.0136 -0.2015 -3.1626
H -0.7421 -1.0706 -3.6239
H -0.7116 0.8432 0.8056
H 0.1212 -2.9891 0.3570
H -0.6930 -1.1333 3.1363

**C[P@@](OCc1scc(CN)c1Cl)[C@H](C(=O)O)[C@@H](Br)OC(F)(F)F, C11H13BrClF3NO4PS**

Rotational constants (GHz): 0.228, 0.147, 0.122

36
C[P@@](OCc1scc(CN)c1Cl)[C@H](C(=O)O)[C@@H](Br)OC(F)(F)F C11H13BrClF3NO4PS
C -3.3062 -1.2903 1.6315
P -1.7883 -0.6868 0.8226
O -1.9038 0.8936 1.2720
C -1.6272 1.9005 0.2856
C -0.2900 1.7801 -0.3611
S 1.1701 2.1735 0.4582
C 2.1163 1.8359 -0.9253
C 1.3724 1.4262 -1.9941
C 1.9117 1.0488 -3.3381
N 1.6560 2.1127 -4.3134
C -0.0088 1.4013 -1.6472
Cl -1.2201 0.9157 -2.7743
C -0.5577 -1.2972 2.1311
C -0.4389 -0.2731 3.2198
O 0.3935 0.5924 3.2658
O -1.4171 -0.4057 4.1358
C 0.7844 -1.6000 1.5011
Br 2.0387 -2.2556 2.8541
O 0.5587 -2.6180 0.5497
C 1.3457 -2.6194 -0.5483
F 1.1852 -1.5155 -1.2794
F 1.0032 -3.6619 -1.2786
F 2.6402 -2.7051 -0.2557
H -3.3206 -2.3799 1.5916
H -3.3721 -0.9572 2.6657
H -4.1602 -0.9154 1.0697
H -2.3911 1.8742 -0.4920
H -1.7097 2.8414 0.8248
H 3.1878 1.9447 -0.8854
H 2.9895 0.9166 -3.2557
H 1.4818 0.0822 -3.6235
H 2.0355 1.8456 -5.2128
H 0.6575 2.2167 -4.4456
H -0.9688 -2.2239 2.5327
H -1.3019 0.3253 4.7570
H 1.2539 -0.7226 1.0618

**C[P@@](c1ccc2nn[nH]c2c1)[C@@H](O)[Si](C)(C)[C@@H](Br)[N+](=O)[O-], C11H16BrN4O3PSi**

Rotational constants (GHz): 0.506, 0.092, 0.087

37
C[P@@](c1ccc2nn[nH]c2c1)[C@@H](O)[Si](C)(C)[C@@H](Br)[N+](=O)[O-] C11H16BrN4O3PSi
C -0.7823 2.2702 -0.6571
P -1.0646 0.4759 -0.9052
C 0.3135 0.0295 -2.0238
C 0.3248 -1.3161 -2.4885
C 1.3107 -1.8026 -3.3172
C 2.3145 -0.9074 -3.7097
N 3.4087 -1.0884 -4.5252
N 4.0495 0.0288 -4.5961
N 3.4042 0.9520 -3.8443
C 2.3009 0.4149 -3.2624
C 1.3112 0.9135 -2.4055
C -0.3169 -0.2167 0.6483
O 1.0025 0.2507 0.9484
Si -1.3267 0.0553 2.2204
C -3.0940 -0.4530 1.9935
C -1.0946 1.7714 2.8858
C -0.5141 -1.1437 3.4860
Br -1.2368 -0.8685 5.2488
N -0.7192 -2.5587 3.0442
O -1.7113 -3.1629 3.4009
O 0.1276 -2.9766 2.2634
H -0.8475 2.7789 -1.6183
H -1.5787 2.6612 -0.0264
H 0.1782 2.4825 -0.1887
H -0.4803 -1.9712 -2.1799
H 1.3118 -2.8255 -3.6637
H 3.7752 1.8829 -3.7949
H 1.3253 1.9384 -2.0644
H -0.3061 -1.3022 0.4764
H 1.5810 -0.0152 0.2258
H -3.1668 -1.4636 1.5907
H -3.6250 -0.4310 2.9454
H -3.5972 0.2214 1.2996
H -0.0359 2.0303 2.9001
H -1.4893 1.8535 3.8974
H -1.6129 2.4981 2.2605
H 0.5608 -1.0061 3.5356

**C[P@@](c1ccc2nn[nH]c2c1)[C@H](O)[Si](C)(C)[C@@H](Br)[N+](=O)[O-], C11H16BrN4O3PSi**

Rotational constants (GHz): 0.395, 0.119, 0.104

37
C[P@@](c1ccc2nn[nH]c2c1)[C@H](O)[Si](C)(C)[C@@H](Br)[N+](=O)[O-] C11H16BrN4O3PSi
C -2.7311 -2.3478 0.5505
P -1.0536 -1.7161 0.9360
C -0.2689 -1.6693 -0.7186
C -0.9780 -1.3547 -1.9109
C -0.3482 -1.2431 -3.1335
C 1.0337 -1.4630 -3.1648
N 1.9214 -1.4313 -4.2174
N 3.0938 -1.7185 -3.7643
N 3.0082 -1.9424 -2.4320
C 1.7295 -1.7936 -1.9995
C 1.0975 -1.9087 -0.7571
C -1.4457 0.0855 1.1589
O -2.3235 0.6733 0.1824
Si 0.0626 1.2040 1.3830
C 1.3592 0.5208 2.5177
C 0.7496 1.7453 -0.2602
C -0.7054 2.7780 2.1691
Br -1.2464 2.4417 3.9863
N 0.2695 3.9073 2.1000
O 0.1534 4.6330 1.1221
O 1.1471 3.9847 2.9408
H -3.2872 -1.6871 -0.1111
H -3.2794 -2.4445 1.4869
H -2.6456 -3.3360 0.1012
H -2.0492 -1.2158 -1.8597
H -0.8915 -1.0045 -4.0361
H 3.8407 -2.1822 -1.9252
H 1.6364 -2.1744 0.1428
H -2.0058 0.1153 2.1000
H -1.8541 0.6948 -0.6573
H 1.8890 -0.3006 2.0340
H 2.0815 1.2975 2.7730
H 0.9222 0.1449 3.4416
H 1.1364 0.8952 -0.8234
H -0.0034 2.2503 -0.8663
H 1.5667 2.4528 -0.1103
H -1.5811 3.1094 1.6211